Bond strengths (calculated, gas phase, 298.15 K, some bonds left out, ±1.9 kJ/mol)

CN=CCC(C)(C)C

bond: radicals formed; bond dissociation enthalpy (kJ/mol)
C-N: methyl radical, [CH3] + CC(C)(C)CC=[N]; 309
C-C: [CH]=NC + [CH2]C(C)(C)C; 376
C-C: [CH2]C=NC + tert-butyl radical, C[C](C)C; 315
C-C: CN=CC[C](C)C + methyl radical, [CH3]; 365
C-H: [CH2]N=CCC(C)(C)C + hydrogen atom, [H]; 371
C-H: CN=[C]CC(C)(C)C + hydrogen atom, [H]; 402
C-H: CN=C[CH]C(C)(C)C + hydrogen atom, [H]; 372
C-H: [CH2]C(C)(C)CC=NC + hydrogen atom, [H]; 428

NNC1CCCO1

N-N: amino radical, [NH2] + [NH]C1CCCO1; 280
C-N: [NH]N + [CH]1CCCO1; 289
N-H: [NH]NC1CCCO1 + hydrogen atom, [H]; 348
N-H: N[N]C1CCCO1 + hydrogen atom, [H]; 339
C-H: NN[C]1CCCO1 + hydrogen atom, [H]; 393
C-H: NNC1[CH]CCO1 + hydrogen atom, [H]; 411
C-H: NNC1C[CH]CO1 + hydrogen atom, [H]; 408
C-H: NNC1CC[CH]O1 + hydrogen atom, [H]; 392

CC(C)(CN)C1CC1

C-C: methyl radical, [CH3] + C[C](CN)C1CC1; 358
C-C: C[C](C)C1CC1 + [CH2]N; 325
C-N: [CH2]C(C)(C)C1CC1 + amino radical, [NH2]; 363
C-C: C[C](C)CN + [CH]1CC1; 400
C-H: [CH2]C(C)(CN)C1CC1 + hydrogen atom, [H]; 426
C-H: CC(C)([CH]N)C1CC1 + hydrogen atom, [H]; 390
N-H: CC(C)(C[NH])C1CC1 + hydrogen atom, [H]; 415
C-H: CC(C)(CN)[C]1CC1 + hydrogen atom, [H]; 440
C-H: CC(C)(CN)C1[CH]C1 + hydrogen atom, [H]; 453

OCCc1nncs1

C-O: hydroxyl radical, [OH] + [CH2]Cc1nncs1; 406
C-C: [CH2]O + [CH2]c1nncs1; 329
C-C: [CH2]CO + [c]1nncs1; 458
O-H: [O]CCc1nncs1 + hydrogen atom, [H]; 449
C-H: O[CH]Cc1nncs1 + hydrogen atom, [H]; 397
C-H: OC[CH]c1nncs1 + hydrogen atom, [H]; 378
C-H: OCCc1nn[c]s1 + hydrogen atom, [H]; 477

COc1ccc[nH]1

C-O: methyl radical, [CH3] + [O]c1ccc[nH]1; 194
C-O: methoxy radical, C[O] + [c]1ccc[nH]1; 448
C-H: [CH2]Oc1ccc[nH]1 + hydrogen atom, [H]; 411
C-H: COc1[c]cc[nH]1 + hydrogen atom, [H]; 502
C-H: COc1c[c]c[nH]1 + hydrogen atom, [H]; 498
C-H: COc1cc[c][nH]1 + hydrogen atom, [H]; 503
N-H: COC1=CC=C[N]1 + hydrogen atom, [H]; 339

C=C(C)C(Cl)CBr

C-C: C=[C]C(Cl)CBr + methyl radical, [CH3]; 422
C-C: C=[C]C + Cl[CH]CBr; 397
C-Cl: C=C(C)[CH]CBr + chlorine atom, [Cl]; 292
C-C: C=C(C)[CH]Cl + [CH2]Br; 316
C-Br: [CH2]C(Cl)C(=C)C + bromine atom, [Br]; 295
C-H: [CH]=C(C)C(Cl)CBr + hydrogen atom, [H]; 471
C-H: [CH2]C(=C)C(Cl)CBr + hydrogen atom, [H]; 376
C-H: C=C(C)[C](Cl)CBr + hydrogen atom, [H]; 353
C-H: C=C(C)C(Cl)[CH]Br + hydrogen atom, [H]; 419

CC(OO)C1CC1

C-O: C[CH]C1CC1 + [O]O; 293
O-O: CC([O])C1CC1 + hydroxyl radical, [OH]; 188
C-H: [CH2]C(OO)C1CC1 + hydrogen atom, [H]; 430
O-H: CC(O[O])C1CC1 + hydrogen atom, [H]; 355
C-H: CC(OO)[C]1CC1 + hydrogen atom, [H]; 450
C-H: CC(OO)C1[CH]C1 + hydrogen atom, [H]; 456

C#CC(C)(OC)OC

C-C: [C]#C + CO[C](C)OC; 494
C-C: C#C[C](OC)OC + methyl radical, [CH3]; 333
C-O: C#C[C](C)OC + methoxy radical, C[O]; 312
C-O: C#CC(C)([O])OC + methyl radical, [CH3]; 355
C-H: [C]#CC(C)(OC)OC + hydrogen atom, [H]; 558
C-H: C#CC([CH2])(OC)OC + hydrogen atom, [H]; 433
C-H: C#CC(C)(O[CH2])OC + hydrogen atom, [H]; 406